## Conformers, calculated (gas phase, atoms numbered as in the SMILES, hydrogens last, ±0.004 eV)

### COc1c(OCc2ccc(C)nc2)ncc2c1CCC2

conformer: shape, ΔE (eV)
1: C1-O2-C3-C4 -70°; C3-C4-O5-C6 173°; C4-O5-C6-C7 -80°; O5-C6-C7-C8 104°, 0.000
2: C1-O2-C3-C4 70°; C3-C4-O5-C6 -173°; C4-O5-C6-C7 77°; O5-C6-C7-C8 66°, 0.008
3: C1-O2-C3-C4 60°; C3-C4-O5-C6 -170°; C4-O5-C6-C7 76°; O5-C6-C7-C8 66°, 0.013
4: C1-O2-C3-C4 -70°; C3-C4-O5-C6 -172°; C4-O5-C6-C7 75°; O5-C6-C7-C8 63°, 0.020
5: C1-O2-C3-C4 66°; C3-C4-O5-C6 178°; C4-O5-C6-C7 -180°; O5-C6-C7-C8 -75°, 0.037

### COc1c(P(C)C)cc(S(C)(=O)=O)nc1C(N)=O

1: C1-O2-C3-C4 -140°; C3-C4-P5-C6 -171°; C8-C9-S10-C11 -119°; N14-C15-C16-N17 29°; C15-C16-N17-H32 -169°, 0.000
2: C1-O2-C3-C4 98°; C3-C4-P5-C6 72°; C8-C9-S10-C11 -123°; N14-C15-C16-N17 22°; C15-C16-N17-H32 -175°, 0.004
3: C1-O2-C3-C4 108°; C3-C4-P5-C6 73°; C8-C9-S10-C11 118°; N14-C15-C16-N17 -4°; C15-C16-N17-H32 -178°, 0.018
4: C1-O2-C3-C4 143°; C3-C4-P5-C6 -70°; C8-C9-S10-C11 119°; N14-C15-C16-N17 -31°; C15-C16-N17-H32 168°, 0.044
5: C1-O2-C3-C4 -97°; C3-C4-P5-C6 -173°; C8-C9-S10-C11 142°; N14-C15-C16-N17 -147°; C15-C16-N17-H32 -12°, 0.146

### COc1c(S(=O)(=O)NB(O)O)ncn1[Si](C)(C)C

1: C1-O2-C3-C4 -57°; C3-C4-S5-O6 114°; C4-S5-N8-B9 -89°; S5-N8-B9-O10 168°; N8-B9-O10-H23 177°; hydrogen bond O11-H···O6 1.94 Å, 0.000
2: C1-O2-C3-C4 51°; C3-C4-S5-O6 26°; C4-S5-N8-B9 -87°; S5-N8-B9-O10 169°; N8-B9-O10-H23 177°; hydrogen bond O11-H···O6 1.93 Å, 0.015
3: C1-O2-C3-C4 -60°; C3-C4-S5-O6 125°; C4-S5-N8-B9 -74°; S5-N8-B9-O10 -159°; N8-B9-O10-H23 -175°; hydrogen bond O11-H···N12 1.92 Å, 0.018
4: C1-O2-C3-C4 68°; C3-C4-S5-O6 112°; C4-S5-N8-B9 -88°; S5-N8-B9-O10 -13°; N8-B9-O10-H23 0°; hydrogen bond O10-H···O6 1.95 Å, 0.035

### COc1c(S(C)(=O)=O)cc(C)c2nnncc12

1: C1-O2-C3-C4 100°; C3-C4-S5-C6 63°, 0.000
2: C1-O2-C3-C4 -113°; C3-C4-S5-C6 61°, 0.201

### COc1c(S(C)(=O)=O)nnn1C(=O)C/N=C/c1ccccn1

1: C1-O2-C3-C4 1°; C3-C4-S5-C6 179°; N10-N11-C12-O13 165°; N11-C12-C14-N15 -69°; C12-C14-N15-C16 127°, 0.000
2: C1-O2-C3-C4 89°; C3-C4-S5-C6 -144°; N10-N11-C12-O13 -157°; N11-C12-C14-N15 64°; C12-C14-N15-C16 -125°, 0.079
3: C1-O2-C3-C4 -94°; C3-C4-S5-C6 -98°; N10-N11-C12-O13 168°; N11-C12-C14-N15 170°; C12-C14-N15-C16 120°, 0.086
4: C1-O2-C3-C4 92°; C3-C4-S5-C6 103°; N10-N11-C12-O13 -167°; N11-C12-C14-N15 166°; C12-C14-N15-C16 115°, 0.088
5: C1-O2-C3-C4 95°; C3-C4-S5-C6 99°; N10-N11-C12-O13 178°; N11-C12-C14-N15 -77°; C12-C14-N15-C16 125°, 0.107

### COc1c(S(C)(=O)=O)nnn1C(=O)C/N=C\c1ccccn1

1: C1-O2-C3-C4 96°; C3-C4-S5-C6 95°; N10-N11-C12-O13 -176°; N11-C12-C14-N15 -163°; C12-C14-N15-C16 64°, 0.000
2: C1-O2-C3-C4 83°; C3-C4-S5-C6 122°; N10-N11-C12-O13 -153°; N11-C12-C14-N15 164°; C12-C14-N15-C16 -61°, 0.005
3: C1-O2-C3-C4 -2°; C3-C4-S5-C6 -178°; N10-N11-C12-O13 -21°; N11-C12-C14-N15 -163°; C12-C14-N15-C16 63°, 0.048
4: C1-O2-C3-C4 -2°; C3-C4-S5-C6 -178°; N10-N11-C12-O13 -178°; N11-C12-C14-N15 -180°; C12-C14-N15-C16 -180°, 0.070
5: C1-O2-C3-C4 16°; C3-C4-S5-C6 174°; N10-N11-C12-O13 25°; N11-C12-C14-N15 52°; C12-C14-N15-C16 -166°, 0.106